Computed geometry (gas phase, Å, at the energy minimum)

C/N=C\CCOC, C5H11NO:

Rotational constants (GHz): 4.467, 1.540, 1.315

18
C/N=C\CCOC C5H11NO
C 0.429 1.793 -1.739
N 1.125 1.975 -0.469
C 0.575 1.536 0.587
C -0.748 0.833 0.736
C -0.556 -0.650 0.999
O 0.005 -1.230 -0.156
C 0.274 -2.600 0.027
H 0.176 0.746 -1.908
H -0.488 2.384 -1.773
H 1.078 2.133 -2.541
H 1.136 1.671 1.512
H -1.276 1.265 1.589
H -1.372 0.959 -0.146
H -1.517 -1.124 1.231
H 0.110 -0.804 1.858
H 0.704 -2.973 -0.898
H 0.986 -2.756 0.843
H -0.641 -3.157 0.249

N#CCC(=O)O/N=C/F, C4H3FN2O2:

Rotational constants (GHz): 2.854, 0.896, 0.690

12
N#CCC(=O)O/N=C/F C4H3FN2O2
N -2.453 -1.390 -1.022
C -2.072 -0.365 -0.650
C -1.606 0.940 -0.188
C -0.102 1.063 -0.018
O 0.485 2.096 -0.038
O 0.434 -0.168 0.194
N 1.823 -0.101 0.458
C 2.254 -1.288 0.438
F 3.532 -1.476 0.687
H -1.920 1.716 -0.881
H -2.059 1.158 0.779
H 1.685 -2.187 0.240

N#CCC(=O)O/N=C\F, C4H3FN2O2:

Rotational constants (GHz): 6.016, 0.706, 0.634

12
N#CCC(=O)O/N=C\F C4H3FN2O2
N -3.392 -0.624 -2.002
C -2.461 -0.161 -1.499
C -1.299 0.465 -0.882
C -0.416 -0.541 -0.169
O -0.578 -1.713 -0.092
O 0.622 0.172 0.373
N 1.518 -0.664 1.059
C 2.471 0.018 1.531
F 2.611 1.324 1.402
H -0.707 0.974 -1.641
H -1.620 1.222 -0.168
H 3.251 -0.474 2.089

CS/C=C/[C@@]12CCC[C@]1(S(=O)(=O)c1ncccc1Cl)CC2, C15H18ClNO2S2:

Rotational constants (GHz): 0.298, 0.262, 0.192

39
CS/C=C/[C@@]12CCC[C@]1(S(=O)(=O)c1ncccc1Cl)CC2 C15H18ClNO2S2
C 0.435 1.080 -3.711
S -1.225 1.524 -3.195
C -1.053 1.576 -1.461
C 0.058 1.367 -0.748
C 0.127 1.387 0.743
C -1.197 1.554 1.484
C -0.939 1.004 2.887
C -0.106 -0.256 2.631
C 0.825 0.170 1.497
S 1.533 -1.176 0.583
O 2.439 -0.634 -0.392
O 2.012 -2.149 1.524
C 0.186 -1.921 -0.344
N -1.029 -1.441 -0.114
C -2.047 -1.926 -0.825
C -1.890 -2.911 -1.790
C -0.622 -3.428 -2.013
C 0.443 -2.930 -1.275
Cl 2.016 -3.568 -1.528
C 1.966 1.118 1.962
C 1.259 2.310 1.287
H 1.149 1.852 -3.432
H 0.406 0.993 -4.794
H 0.735 0.128 -3.276
H -2.000 1.781 -0.977
H 0.996 1.169 -1.251
H -1.959 0.942 0.999
H -1.530 2.593 1.483
H -0.368 1.722 3.480
H -1.857 0.789 3.431
H -0.754 -1.066 2.307
H 0.463 -0.592 3.497
H -3.020 -1.503 -0.615
H -2.740 -3.267 -2.353
H -0.446 -4.202 -2.745
H 2.052 1.162 3.046
H 2.937 0.886 1.534
H 1.843 2.779 0.499
H 0.901 3.080 1.968